Computed reaction energies (gas phase, 298.15 K, ±3 kJ/mol)

| reaction | type | ΔH (kJ/mol) |
| --- | --- | --- |
| C=C(C)n1ccnn1 + Cl (hydrogen chloride) → CC(CCl)n1ccnn1 | addition of hydrogen chloride to the C=C bond | -51 |
| C=C(C)n1ccnn1 + ClCl (chlorine) → C=C(C)n1cc(Cl)nn1 + Cl (hydrogen chloride) | chlorination of the aromatic ring | -109 |
| C=C(C)n1ccnn1 + [H][H] (hydrogen) → CC(C)n1ccnn1 | hydrogenation of the C=C bond | -121 |
| C=C(C)n1ccnn1 + Br (hydrogen bromide) → CC(C)(Br)n1ccnn1 | addition of hydrogen bromide to the C=C bond | -64 |
| C=CCc1cnn[nH]1 + ClCl (chlorine) → C=CCc1[nH]nnc1Cl + Cl (hydrogen chloride) | chlorination of the aromatic ring | -112 |
| C=CCc1cnn[nH]1 + BrBr (bromine) → BrCC(Br)Cc1cnn[nH]1 | addition of bromine to the C=C bond | -125 |
| C=CCc1cnn[nH]1 + O (water) → CC(O)Cc1cnn[nH]1 | addition of water to the C=C bond | -63 |
| C=CCc1cnn[nH]1 + O[N+](=O)[O-] (nitric acid) → C=CCc1[nH]nnc1[N+](=O)[O-] + O (water) | nitration of the aromatic ring with nitric acid | -107 |
| CC(=O)Cc1cnn[nH]1 + ClCl (chlorine) → CC(=O)C(Cl)c1cnn[nH]1 + Cl (hydrogen chloride) | chlorination of a saturated carbon | -104 |
| CC(=O)Cc1cnn[nH]1 + CN (methylamine) → CN=C(C)Cc1cnn[nH]1 + O (water) | imine formation with methylamine | -6 |
| CC(=O)Cc1cnn[nH]1 + O (water) → CC(O)(O)Cc1cnn[nH]1 | hydration of the carbonyl group | -32 |
| CC(=O)Cc1cnn[nH]1 + NO (hydroxylamine) → CC(Cc1cnn[nH]1)=NO + O (water) | oxime formation | -48 |
| CC(=O)Nn1ccnn1 + ClCl (chlorine) → O=C(CCl)Nn1ccnn1 + Cl (hydrogen chloride) | chlorination of a saturated carbon | -99 |
| CC(=O)Nn1ccnn1 + O[N+](=O)[O-] (nitric acid) → CC(=O)Nn1cc([N+](=O)[O-])nn1 + O (water) | nitration of the aromatic ring with nitric acid | -95 |
| CC(=O)Nn1ccnn1 + O[N+](=O)[O-] (nitric acid) → CC(=O)Nn1nncc1[N+](=O)[O-] + O (water) | nitration of the aromatic ring with nitric acid | -76 |
| CC(=O)Nn1ccnn1 + C (methane) → CC (ethane) + O=CNn1ccnn1 | exchange of groups with methane | 43 |